Computed conformers (gas phase, atoms numbered as in the SMILES, hydrogens last, ±0.1 kcal/mol):

**COCc1cccc(CCC(C)=O)c1**

conformer,shape,relative energy (kcal/mol)
1,C1-O2-C3-C4 68°; O2-C3-C4-C5 -124°; C7-C8-C9-C10 97°; C8-C9-C10-C11 -63°; C9-C10-C11-C12 121°,0.00
2,C1-O2-C3-C4 68°; O2-C3-C4-C5 46°; C7-C8-C9-C10 86°; C8-C9-C10-C11 66°; C9-C10-C11-C12 -131°,0.01
3,C1-O2-C3-C4 -69°; O2-C3-C4-C5 139°; C7-C8-C9-C10 95°; C8-C9-C10-C11 -63°; C9-C10-C11-C12 117°,0.05
4,C1-O2-C3-C4 67°; O2-C3-C4-C5 -127°; C7-C8-C9-C10 94°; C8-C9-C10-C11 -178°; C9-C10-C11-C12 -174°,0.18
5,C1-O2-C3-C4 68°; O2-C3-C4-C5 48°; C7-C8-C9-C10 89°; C8-C9-C10-C11 -180°; C9-C10-C11-C12 179°,0.24

**COCc1cccc(Cc2cccs2)c1**

conformer,shape,relative energy (kcal/mol)
1,C1-O2-C3-C4 70°; O2-C3-C4-C5 -151°; C7-C8-C9-C10 120°; C8-C9-C10-C11 127°,0.00
2,C1-O2-C3-C4 72°; O2-C3-C4-C5 -153°; C7-C8-C9-C10 116°; C8-C9-C10-C11 119°,0.03
3,C1-O2-C3-C4 67°; O2-C3-C4-C5 51°; C7-C8-C9-C10 -69°; C8-C9-C10-C11 120°,0.25
4,C1-O2-C3-C4 -67°; O2-C3-C4-C5 -55°; C7-C8-C9-C10 84°; C8-C9-C10-C11 -129°,0.28
5,C1-O2-C3-C4 -67°; O2-C3-C4-C5 130°; C7-C8-C9-C10 105°; C8-C9-C10-C11 107°,0.45

**COOc1cccc(CC(=O)OC)c1**

conformer,shape,relative energy (kcal/mol)
1,C1-O2-O3-C4 97°; O2-O3-C4-C5 -177°; C7-C8-C9-C10 106°; C8-C9-C10-O11 85°; C9-C10-O12-C13 176°,0.00
2,C1-O2-O3-C4 98°; O2-O3-C4-C5 -178°; C7-C8-C9-C10 103°; C8-C9-C10-O11 86°; C9-C10-O12-C13 177°,0.01
3,C1-O2-O3-C4 -100°; O2-O3-C4-C5 178°; C7-C8-C9-C10 119°; C8-C9-C10-O11 90°; C9-C10-O12-C13 176°,0.41
4,C1-O2-O3-C4 100°; O2-O3-C4-C5 5°; C7-C8-C9-C10 -72°; C8-C9-C10-O11 91°; C9-C10-O12-C13 176°,0.47
5,C1-O2-O3-C4 99°; O2-O3-C4-C5 4°; C7-C8-C9-C10 83°; C8-C9-C10-O11 -97°; C9-C10-O12-C13 -176°,0.50

**COOc1cccc(CC2CC2)c1**

conformer,shape,relative energy (kcal/mol)
1,C1-O2-O3-C4 97°; O2-O3-C4-C5 -173°; C7-C8-C9-C10 88°; C8-C9-C10-C11 153°,0.00
2,C1-O2-O3-C4 100°; O2-O3-C4-C5 6°; C7-C8-C9-C10 86°; C8-C9-C10-C11 153°,0.14
3,C1-O2-O3-C4 101°; O2-O3-C4-C5 -176°; C7-C8-C9-C10 -88°; C8-C9-C10-C11 -83°,0.15
4,C1-O2-O3-C4 98°; O2-O3-C4-C5 5°; C7-C8-C9-C10 -92°; C8-C9-C10-C11 -87°,0.16
5,C1-O2-O3-C4 100°; O2-O3-C4-C5 6°; C7-C8-C9-C10 -88°; C8-C9-C10-C11 155°,0.18

**COP(=O)(OC)Oc1cccc(CF)c1**

conformer,shape,relative energy (kcal/mol)
1,C1-O2-P3-O4 41°; O2-P3-O5-C6 -86°; O2-P3-O7-C8 -178°; P3-O7-C8-C9 136°; C11-C12-C13-F14 12°,0.00
2,C1-O2-P3-O4 36°; O2-P3-O5-C6 173°; O2-P3-O7-C8 -72°; P3-O7-C8-C9 -49°; C11-C12-C13-F14 172°,0.30
3,C1-O2-P3-O4 177°; O2-P3-O5-C6 -170°; O2-P3-O7-C8 68°; P3-O7-C8-C9 -152°; C11-C12-C13-F14 5°,0.42
4,C1-O2-P3-O4 -48°; O2-P3-O5-C6 -54°; O2-P3-O7-C8 178°; P3-O7-C8-C9 14°; C11-C12-C13-F14 -174°,0.66
5,C1-O2-P3-O4 -23°; O2-P3-O5-C6 -50°; O2-P3-O7-C8 -63°; P3-O7-C8-C9 118°; C11-C12-C13-F14 -5°,0.73

**COP(=O)(OC)Oc1cccc(CSC)c1**

conformer,shape,relative energy (kcal/mol)
1,C1-O2-P3-O4 -43°; O2-P3-O5-C6 94°; O2-P3-O7-C8 174°; P3-O7-C8-C9 -163°; C11-C12-C13-S14 113°,0.00
2,C1-O2-P3-O4 -176°; O2-P3-O5-C6 175°; O2-P3-O7-C8 -77°; P3-O7-C8-C9 -179°; C11-C12-C13-S14 78°,0.07
3,C1-O2-P3-O4 -22°; O2-P3-O5-C6 -51°; O2-P3-O7-C8 -68°; P3-O7-C8-C9 -85°; C11-C12-C13-S14 110°,0.21
4,C1-O2-P3-O4 42°; O2-P3-O5-C6 155°; O2-P3-O7-C8 165°; P3-O7-C8-C9 62°; C11-C12-C13-S14 -71°,0.31
5,C1-O2-P3-O4 -49°; O2-P3-O5-C6 -54°; O2-P3-O7-C8 179°; P3-O7-C8-C9 8°; C11-C12-C13-S14 113°,0.47